**Enthalpies of isomers, calculated (gas phase, 298.15 K)**

**C9H11FN2O (±2 kJ/mol)**

isomer	enthalpy above the lowest of these (kJ/mol)
N[C@H](F)C(=O)NCc1ccccc1	14
Nc1ccc([C@H](CCF)N=O)cc1	270
N=C(CCF)OCc1ccncc1	119
Nc1ccc(CC(=O)NCF)cc1	0
Nc1ccc(CN(C=O)CF)cc1	37
NCN(C=O)Cc1ccc(F)cc1	60
Nc1ccc(CNC(=O)CF)cc1	20
NC(=O)C[C@H](N)c1ccc(F)cc1	0
N[C@H](C(=O)NCF)c1ccccc1	20
O=CN(CCF)Cc1ccncc1	82
CO/C(CF)=N/Cc1ccncc1	165
NCC(=O)NCc1ccc(F)cc1	28

**C9H13FN4O4S2 (±1.3 kJ/mol)**

isomer	enthalpy above the lowest of these (kJ/mol)
CC[C@](O)(S)[C@@H](c1ncnc(C(N)=O)c1F)S(N)(=O)=O	0
CC[C@](O)(S)[C@H](c1ncnc(C(N)=O)c1F)S(N)(=O)=O	9

**C5H11ClOS (±1.5 kJ/mol)**

isomer	enthalpy above the lowest of these (kJ/mol)
CS[C@H](Cl)CCCO	7
OCCCC[C@H](S)Cl	7
CS[C@H](CO)CCCl	0

**C5H6FNO3 (±0.8 kJ/mol)**

isomer	enthalpy above the lowest of these (kJ/mol)
O=C(/C=C\CF)C[N+](=O)[O-]	2
O=C(/C=C/CF)C[N+](=O)[O-]	0

**C9H16O2 (±0.9 kJ/mol)**

isomer	enthalpy above the lowest of these (kJ/mol)
C1CC[C@H]2COCO[C@@H]2CC1	0
C1CC[C@H]2COCO[C@H]2CC1	5

**C6H9FO (±0.8 kJ/mol)**

isomer	enthalpy above the lowest of these (kJ/mol)
CC(=O)/C(C)=C/CF	0
CC(=O)/C(C)=C\CF	1

**C7H10 (±1.4 kJ/mol)**

isomer	enthalpy above the lowest of these (kJ/mol)
C=C/C=C/C=C/C	0
CC=C=CC1CC1	109
C=CC=C=CCC	70
C=CCC=C=CC	87
C=C=CC1CCC1	107

**C13H13ClN2O2S2 (±1.3 kJ/mol)**

isomer	enthalpy above the lowest of these (kJ/mol)
N[C@H](Cl)c1ccccc1S(=O)(=O)[C@H]1Cc2csnc2C1	0
N[C@H](Cl)c1ccccc1S(=O)(=O)[C@@H]1Cc2csnc2C1	1